Calculated vibrations (gas phase, harmonic):

NC(=O)[C@@]12CNC[C@@H]1[C@H](NS(=O)(=O)[C@@H]1C[C@H]3NCCC[C@H]3CS1)O2, C14H24N4O4S2:

Frequencies (harmonic, cm-1): 15, 21, 29, 53, 56, 60, 118, 130, 135, 151, 169, 184, 195, 202, 232, 255, 261, 299, 309, 321, 333, 338, 349, 367, 374, 382, 392, 425, 434, 464, 502, 510, 532, 553, 569, 619, 627, 642, 650, 660, 707, 736, 754, 769, 789, 802, 814, 848, 852, 870, 875, 909, 910, 919, 924, 948, 963, 976, 987, 996, 1020, 1026, 1042, 1044, 1058, 1078, 1089, 1097, 1114, 1126, 1133, 1143, 1156, 1158, 1165, 1184, 1199, 1199, 1205, 1207, 1235, 1237, 1264, 1272, 1290, 1293, 1307, 1315, 1328, 1330, 1339, 1351, 1354, 1365, 1375, 1375, 1385, 1397, 1400, 1413, 1417, 1424, 1464, 1471, 1476, 1486, 1490, 1497, 1502, 1503, 1511, 1512, 1605, 1763, 2918, 2939, 3021, 3033, 3037, 3048, 3053, 3063, 3066, 3070, 3074, 3089, 3090, 3097, 3100, 3105, 3125, 3125, 3133, 3514, 3517, 3596, 3616, 3740
Zero-point energy: 1056.4 kJ/mol
Entropy at 298.15 K (vibrations below 60 cm^-1 counted as 60): 653.5 J/(mol K)
Rotational constants (GHz): 0.356, 0.119, 0.111

NC(=O)[C@@]12COC[C@@H](B(O)O)[C@@H]1[C@@H]2Cl, C7H11BClNO4:

Frequencies (harmonic, cm-1): 36, 55, 71, 92, 144, 162, 195, 218, 250, 310, 327, 351, 374, 422, 441, 472, 504, 544, 572, 584, 606, 670, 686, 721, 749, 766, 797, 834, 874, 901, 937, 977, 1012, 1020, 1038, 1056, 1097, 1100, 1112, 1132, 1148, 1198, 1220, 1280, 1302, 1306, 1329, 1351, 1366, 1389, 1408, 1426, 1442, 1455, 1498, 1525, 1632, 1752, 3021, 3051, 3059, 3112, 3126, 3157, 3203, 3602, 3736, 3744, 3847
Zero-point energy: 513.8 kJ/mol
Entropy at 298.15 K (vibrations below 60 cm^-1 counted as 60): 481.6 J/(mol K)
Rotational constants (GHz): 0.723, 0.524, 0.425